# Conformers (computed, gas phase, atoms numbered as in the SMILES, hydrogens last, ±0.1 kcal/mol)

## N[C@@H](Br)[C@@H]1CCCCC[C@@H]1CC(=O)[C@H]1CCCN1C(F)F

conformer,shape,ΔE (kcal/mol)
1,H22-N1-C2-Br3 -68°; N1-C2-C4-C5 -76°; C9-C10-C11-C12 138°; C10-C11-C12-O13 7°; C11-C12-C14-C15 -139°,0.00
2,H22-N1-C2-Br3 -64°; N1-C2-C4-C5 -56°; C9-C10-C11-C12 74°; C10-C11-C12-O13 -98°; C11-C12-C14-C15 85°,1.15
3,H22-N1-C2-Br3 -68°; N1-C2-C4-C5 -76°; C9-C10-C11-C12 140°; C10-C11-C12-O13 2°; C11-C12-C14-C15 -111°,1.40
4,H22-N1-C2-Br3 66°; N1-C2-C4-C5 178°; C9-C10-C11-C12 159°; C10-C11-C12-O13 98°; C11-C12-C14-C15 63°,1.43
5,H22-N1-C2-Br3 -66°; N1-C2-C4-C5 -158°; C9-C10-C11-C12 -55°; C10-C11-C12-O13 19°; C11-C12-C14-C15 -132°,2.41

## N[C@@H](Br)[C@H]1CCCCC[C@@H]1CC(=O)[C@@H]1CCCN1C(F)F

conformer,shape,ΔE (kcal/mol)
1,H22-N1-C2-Br3 -60°; N1-C2-C4-C5 -50°; C9-C10-C11-C12 73°; C10-C11-C12-O13 -97°; C11-C12-C14-C15 162°,0.00
2,H22-N1-C2-Br3 -75°; N1-C2-C4-C5 161°; C9-C10-C11-C12 154°; C10-C11-C12-O13 -25°; C11-C12-C14-C15 156°; hydrogen bond N1-H···O13 2.06 Å,0.03
3,H22-N1-C2-Br3 64°; N1-C2-C4-C5 -51°; C9-C10-C11-C12 75°; C10-C11-C12-O13 -114°; C11-C12-C14-C15 155°,0.17
4,H22-N1-C2-Br3 -61°; N1-C2-C4-C5 -57°; C9-C10-C11-C12 160°; C10-C11-C12-O13 -4°; C11-C12-C14-C15 -173°,2.05
5,H22-N1-C2-Br3 -64°; N1-C2-C4-C5 -52°; C9-C10-C11-C12 74°; C10-C11-C12-O13 2°; C11-C12-C14-C15 -67°,2.63

## C=C[C@@H](O)O/C=C/C=O

conformer,shape,ΔE (kcal/mol)
1,C1-C2-C3-O4 18°; C2-C3-O4-H14 50°; C2-C3-O5-C6 172°; C3-O5-C6-C7 178°; C6-C7-C8-O9 -180°,0.00
2,C1-C2-C3-O4 9°; C2-C3-O4-H14 -171°; C2-C3-O5-C6 -61°; C3-O5-C6-C7 178°; C6-C7-C8-O9 180°,0.38
3,C1-C2-C3-O4 109°; C2-C3-O4-H14 47°; C2-C3-O5-C6 167°; C3-O5-C6-C7 5°; C6-C7-C8-O9 179°,0.60
4,C1-C2-C3-O4 -140°; C2-C3-O4-H14 -169°; C2-C3-O5-C6 -66°; C3-O5-C6-C7 177°; C6-C7-C8-O9 179°,0.95

## C=C[C@@H](O)O/C=C\C=O

conformer,shape,ΔE (kcal/mol)
1,C1-C2-C3-O4 16°; C2-C3-O4-H14 52°; C2-C3-O5-C6 171°; C3-O5-C6-C7 176°; C6-C7-C8-O9 180°,0.00
2,C1-C2-C3-O4 -123°; C2-C3-O4-H14 50°; C2-C3-O5-C6 173°; C3-O5-C6-C7 179°; C6-C7-C8-O9 179°,0.19
3,C1-C2-C3-O4 9°; C2-C3-O4-H14 -171°; C2-C3-O5-C6 -61°; C3-O5-C6-C7 176°; C6-C7-C8-O9 -179°,0.52
4,C1-C2-C3-O4 126°; C2-C3-O4-H14 -153°; C2-C3-O5-C6 160°; C3-O5-C6-C7 6°; C6-C7-C8-O9 7°; hydrogen bond O4-H···O9 1.77 Å,0.64
5,C1-C2-C3-O4 112°; C2-C3-O4-H14 50°; C2-C3-O5-C6 173°; C3-O5-C6-C7 -180°; C6-C7-C8-O9 -180°,0.89